Computed electron affinities of radicals (isolated molecules, 298.15 K, ±0.5 kcal/mol)

radical,anion,electron affinity (kcal/mol)
NCC(CO)OP([O])(=O)O,NCC(CO)OP(=O)([O-])O,102.0